Calculated bond dissociation enthalpies (isolated molecules, 298.15 K, some bonds left out, from a machine-learned potential, ±0.018 eV)

NC(=O)C=CO:

| bond | radicals formed | bond dissociation enthalpy (eV) |
| --- | --- | --- |
| O-H | NC(=O)C=C[O] + [H] | 4.017 |
| C-N | [NH2] + O=[C]C=CO | 4.445 |
| C-C | N[C]=O + [CH]=CO | 4.796 |
| N-H | [NH]C(=O)C=CO + [H] | 4.891 |
| C-H | NC(=O)[C]=CO + [H] | 5.016 |
| C-O | [CH]=CC(N)=O + [OH] | 5.185 |

O=[N+]([O-])C=CO:

| bond | radicals formed | bond dissociation enthalpy (eV) |
| --- | --- | --- |
| C-N | O=[N+][O-] + [CH]=CO | 3.430 |
| O-H | [O]C=C[N+](=O)[O-] + [H] | 4.162 |
| C-H | O=[N+]([O-])C=[C]O + [H] | 4.837 |
| C-O | [CH]=C[N+](=O)[O-] + [OH] | 5.150 |
| C-H | O=[N+]([O-])[C]=CO + [H] | 5.227 |

OC=CB(O)O:

| bond | radicals formed | bond dissociation enthalpy (eV) |
| --- | --- | --- |
| O-H | [O]C=CB(O)O + [H] | 3.748 |
| C-H | O[C]=CB(O)O + [H] | 4.734 |
| C-H | OC=[C]B(O)O + [H] | 4.854 |
| C-O | [OH] + [CH]=CB(O)O | 4.944 |
| O-H | [O]B(O)C=CO + [H] | 5.053 |
| C-B | [CH]=CO + O[B]O | 5.383 |
| B-O | O[B]C=CO + [OH] | 6.485 |

OC=CCl:

| bond | radicals formed | bond dissociation enthalpy (eV) |
| --- | --- | --- |
| O-H | [O]C=CCl + [H] | 3.645 |
| C-Cl | [CH]=CO + [Cl] | 4.240 |
| C-O | [OH] + [CH]=CCl | 4.851 |
| C-H | O[C]=CCl + [H] | 4.888 |
| C-H | OC=[C]Cl + [H] | 4.938 |

OC=COC(F)(F)F:

| bond | radicals formed | bond dissociation enthalpy (eV) |
| --- | --- | --- |
| C-O | [O]C=CO + F[C](F)F | 2.976 |
| O-H | [O]C=COC(F)(F)F + [H] | 3.608 |
| C-O | [CH]=CO + [O]C(F)(F)F | 4.767 |
| C-O | [OH] + [CH]=COC(F)(F)F | 4.849 |
| C-H | O[C]=COC(F)(F)F + [H] | 4.947 |
| C-H | OC=[C]OC(F)(F)F + [H] | 5.017 |
| C-F | OC=CO[C](F)F + [F] | 5.550 |

OC=C[SiH3]:

| bond | radicals formed | bond dissociation enthalpy (eV) |
| --- | --- | --- |
| O-H | [O]C=C[SiH3] + [H] | 3.754 |
| Si-H | OC=C[SiH2] + [H] | 3.916 |
| C-Si | [CH]=CO + [SiH3] | 4.392 |
| C-H | OC=[C][SiH3] + [H] | 4.602 |
| C-H | O[C]=C[SiH3] + [H] | 4.697 |
| C-O | [OH] + [CH]=C[SiH3] | 4.743 |